Bond dissociation enthalpy by substituent (computed, gas phase, 298.15 K, ±0.02 eV):

substituent: molecule, product, bond dissociation enthalpy (eV)
methoxy: COCCC(C)C(F)(F)F, [CH2]COC + C[CH]C(F)(F)F, 3.956
benzyl: CC(CCCc1ccccc1)C(F)(F)F, C[CH]C(F)(F)F + [CH2]CCc1ccccc1, 3.904
ethyl: CCCCC(C)C(F)(F)F, [CH2]CCC + C[CH]C(F)(F)F, 3.894
fluoro: CC(CCF)C(F)(F)F, C[CH]C(F)(F)F + [CH2]CF, 3.931
amino: CC(CCN)C(F)(F)F, C[CH]C(F)(F)F + [CH2]CN, 3.937
aminomethyl: CC(CCCN)C(F)(F)F, C[CH]C(F)(F)F + [CH2]CCN, 3.889
methylsulfonyl: CC(CCS(C)(=O)=O)C(F)(F)F, C[CH]C(F)(F)F + [CH2]CS(C)(=O)=O, 3.842
carbamoyl: CC(CCC(N)=O)C(F)(F)F, C[CH]C(F)(F)F + [CH2]CC(N)=O, 3.928
methylthio: CSCCC(C)C(F)(F)F, [CH2]CSC + C[CH]C(F)(F)F, 3.882
H: CCC(C)C(F)(F)F, [CH2]C + C[CH]C(F)(F)F, 3.878
bromo: CC(CCBr)C(F)(F)F, C[CH]C(F)(F)F + [CH2]CBr, 3.810
carboxy: CC(CCC(=O)O)C(F)(F)F, C[CH]C(F)(F)F + [CH2]CC(=O)O, 3.895
hydroxy: CC(CCO)C(F)(F)F, C[CH]C(F)(F)F + [CH2]CO, 3.924
formyl: CC(CCC=O)C(F)(F)F, C[CH]C(F)(F)F + [CH2]CC=O, 3.882
ethynyl: C#CCCC(C)C(F)(F)F, C#CC[CH2] + C[CH]C(F)(F)F, 3.949
hydroxymethyl: CC(CCCO)C(F)(F)F, C[CH]C(F)(F)F + [CH2]CCO, 3.897
mercapto: CC(CCS)C(F)(F)F, C[CH]C(F)(F)F + [CH2]CS, 3.847
cyano: CC(CCC#N)C(F)(F)F, C[CH]C(F)(F)F + [CH2]CC#N, 3.929
acetyl: CC(=O)CCC(C)C(F)(F)F, [CH2]CC(C)=O + C[CH]C(F)(F)F, 3.914
vinyl: C=CCCC(C)C(F)(F)F, [CH2]CC=C + C[CH]C(F)(F)F, 3.926

4-cyanophenyl: COP(OC)OCc1ccc(C#N)cc1, COP(OC)O[CH]c1ccc(C#N)cc1 + [H], 3.642
formyl: COP(OC)OCC=O, COP(OC)O[CH]C=O + [H], 3.588
isopropenyl: C=C(C)COP(OC)OC, C=C(C)[CH]OP(OC)OC + [H], 3.611
oxiranyl: COP(OC)OCC1CO1, COP(OC)O[CH]C1CO1 + [H], 4.133
acetoxy: COP(OC)OCOC(C)=O, COP(OC)O[CH]OC(C)=O + [H], 4.318
tert-butyl: COP(OC)OCC(C)(C)C, COP(OC)O[CH]C(C)(C)C + [H], 4.217
trifluoromethyl: COP(OC)OCC(F)(F)F, COP(OC)O[CH]C(F)(F)F + [H], 4.245
4-chlorophenyl: COP(OC)OCc1ccc(Cl)cc1, COP(OC)O[CH]c1ccc(Cl)cc1 + [H], 3.703
cyclopropyl: COP(OC)OCC1CC1, COP(OC)O[CH]C1CC1 + [H], 4.142
methylthio: COP(OC)OCSC, COP(OC)O[CH]SC + [H], 4.061
dihydroxyboryl: COP(OC)OCB(O)O, COP(OC)O[CH]B(O)O + [H], 3.976
trifluoromethoxy: COP(OC)OCOC(F)(F)F, COP(OC)O[CH]OC(F)(F)F + [H], 4.349
chloro: COP(OC)OCCl, COP(OC)O[CH]Cl + [H], 4.211
dimethylamino: COP(OC)OCN(C)C, COP(OC)O[CH]N(C)C + [H], 4.123
dimethylphosphino: COP(OC)OCP(C)C, COP(OC)O[CH]P(C)C + [H], 4.050
acetamido: COP(OC)OCNC(C)=O, COP(OC)O[CH]NC(C)=O + [H], 4.175
bromo: COP(OC)OCBr, COP(OC)O[CH]Br + [H], 4.231
cyanomethyl: COP(OC)OCCC#N, COP(OC)O[CH]CC#N + [H], 4.240
amino: COP(OC)OCN, COP(OC)O[CH]N + [H], 4.184
phenoxy: COP(OC)OCOc1ccccc1, COP(OC)O[CH]Oc1ccccc1 + [H], 4.273

acetyl: CC(=O)c1cncc(CO)c1, CC(=O)c1[c]ncc(CO)c1 + [H], 4.621
dimethylamino: CN(C)c1cncc(CO)c1, CN(C)c1[c]ncc(CO)c1 + [H], 4.523
hydroxymethyl: OCc1cncc(CO)c1, OCc1[c]ncc(CO)c1 + [H], 4.632
cyano: N#Cc1cncc(CO)c1, N#Cc1[c]ncc(CO)c1 + [H], 4.719
methoxy: COc1cncc(CO)c1, COc1[c]ncc(CO)c1 + [H], 4.627
nitro: O=[N+]([O-])c1cncc(CO)c1, O=[N+]([O-])c1[c]ncc(CO)c1 + [H], 4.748
methylsulfonyl: CS(=O)(=O)c1cncc(CO)c1, CS(=O)(=O)c1[c]ncc(CO)c1 + [H], 4.707
isopropyl: CC(C)c1cncc(CO)c1, CC(C)c1[c]ncc(CO)c1 + [H], 4.615
hydroxy: OCc1cncc(O)c1, OCc1cn[c]c(O)c1 + [H], 4.628
carbamoyl: NC(=O)c1cncc(CO)c1, NC(=O)c1[c]ncc(CO)c1 + [H], 4.550
methyl: Cc1cncc(CO)c1, Cc1[c]ncc(CO)c1 + [H], 4.632
acetoxy: CC(=O)Oc1cncc(CO)c1, CC(=O)Oc1[c]ncc(CO)c1 + [H], 4.696
methoxycarbonyl: COC(=O)c1cncc(CO)c1, COC(=O)c1[c]ncc(CO)c1 + [H], 4.697
acetamido: CC(=O)Nc1cncc(CO)c1, CC(=O)Nc1[c]ncc(CO)c1 + [H], 4.599
trifluoromethyl: OCc1cncc(C(F)(F)F)c1, OCc1cn[c]c(C(F)(F)F)c1 + [H], 4.692
aminomethyl: NCc1cncc(CO)c1, NCc1[c]ncc(CO)c1 + [H], 4.622
ethyl: CCc1cncc(CO)c1, CCc1[c]ncc(CO)c1 + [H], 4.634
chloro: OCc1cncc(Cl)c1, OCc1cn[c]c(Cl)c1 + [H], 4.713
cyclopropyl: OCc1cncc(C2CC2)c1, OCc1cn[c]c(C2CC2)c1 + [H], 4.606
vinyl: C=Cc1cncc(CO)c1, C=Cc1[c]ncc(CO)c1 + [H], 4.614